Relaxed molecules: calculated positions (Å); atoms in the order of the SMILES, hydrogens last

atom x y z
N1 3.09 1.69 1.30
C2 2.48 0.48 1.42
C3 1.32 0.11 0.84
C4 0.76 -1.19 1.12
N5 -0.32 -1.70 0.65
C6 -1.10 -0.94 -0.24
C7 -2.13 -0.12 0.22
C8 -2.90 0.56 -0.71
N9 -2.73 0.49 -2.03
C10 -1.74 -0.30 -2.45
C11 -0.91 -1.03 -1.62
H12 2.78 2.30 0.56
H13 4.07 1.75 1.52
H14 2.99 -0.22 2.09
H15 0.80 0.78 0.17
H16 1.32 -1.82 1.80
H17 -2.32 -0.03 1.28
H18 -3.71 1.20 -0.37
H19 -1.61 -0.36 -3.53
H20 -0.13 -1.67 -2.02

Bonds of each atom but hydrogen, with their lengths:
N1: C2 1.36, H12 1.01, H13 1.01
C2: N1 1.36, C3 1.35, H14 1.09
C3: C2 1.35, C4 1.44, H15 1.08
C4: C3 1.44, N5 1.28, H16 1.08
N5: C4 1.28, C6 1.41
C6: N5 1.41, C7 1.39, C11 1.40
C7: C6 1.39, C8 1.39, H17 1.08
C8: C7 1.39, N9 1.33, H18 1.09
N9: C8 1.33, C10 1.33
C10: N9 1.33, C11 1.38, H19 1.09
C11: C6 1.40, C10 1.38, H20 1.09

Double bonds: C2=C3, C4=N5
Aromatic bonds: C6:C7, C6:C11, C7:C8, C8:N9, N9:C10, C10:C11

C2=C3 E: N1 and C4 on opposite sides
C4=N5 Z: C3 and C6 on the same side

SMILES: N/C=C/C=N\c1ccncc1

---

atom x y z
N1 0.29 -1.46 0.51
C2 1.22 -0.42 0.08
C3 0.64 0.41 -1.06
N4 -0.46 1.05 -1.13
C5 -1.42 1.17 -0.06
O6 -1.04 0.82 1.24
H7 0.04 -2.05 -0.27
H8 0.73 -2.06 1.20
H9 1.43 0.23 0.93
H10 2.17 -0.82 -0.28
H11 1.25 0.44 -1.96
H12 -1.71 2.22 -0.03
H13 -2.30 0.60 -0.40
H14 -0.85 -0.13 1.23

Bonds of each atom but hydrogen, with their lengths:
N1: C2 1.46, H7 1.01, H8 1.01
C2: N1 1.46, C3 1.52, H9 1.09, H10 1.09
C3: C2 1.52, N4 1.27, H11 1.09
N4: C3 1.27, C5 1.44
C5: N4 1.44, O6 1.40, H12 1.09, H13 1.10
O6: C5 1.40, H14 0.97

Double bond: C3=N4

C3=N4 Z: C2 and C5 on the same side

SMILES: NC/C=N\CO

---

atom x y z
C1 -2.15 5.05 -0.64
C2 -1.34 3.80 -0.52
C3 -1.88 2.64 0.03
C4 -1.14 1.47 0.14
C5 0.19 1.44 -0.31
C6 1.00 0.23 -0.20
O7 2.06 0.20 -1.00
C8 0.72 -0.81 0.65
C9 1.55 -1.97 0.67
O10 2.56 -2.11 -0.05
C11 1.19 -3.10 1.61
S12 -0.13 -4.12 0.97
C13 0.50 -4.72 -0.56
O14 -0.27 -5.23 1.87
O15 -1.26 -3.27 0.70
C16 0.74 2.60 -0.87
C17 -0.01 3.76 -0.97
H18 -2.43 5.22 -1.68
H19 -1.58 5.92 -0.31
H20 -3.06 5.00 -0.05
H21 -2.91 2.64 0.38
H22 -1.59 0.58 0.54
H23 2.51 -0.67 -0.83
H24 -0.13 -0.77 1.30
H25 0.79 -2.74 2.56
H26 2.05 -3.74 1.77
H27 0.70 -3.88 -1.22
H28 1.40 -5.29 -0.37
H29 -0.28 -5.35 -0.97
H30 1.76 2.57 -1.23
H31 0.43 4.65 -1.39

Bonds of each atom but hydrogen, with their lengths:
C1: C2 1.49, H18 1.09, H19 1.09, H20 1.09
C2: C1 1.49, C3 1.39, C17 1.40
C3: C2 1.39, C4 1.39, H21 1.09
C4: C3 1.39, C5 1.40, H22 1.07
C5: C4 1.40, C6 1.46, C16 1.40
C6: C5 1.46, O7 1.33, C8 1.37
O7: C6 1.33, H23 0.99
C8: C6 1.37, C9 1.43, H24 1.07
C9: C8 1.43, O10 1.25, C11 1.51
O10: C9 1.25
C11: C9 1.51, S12 1.79, H25 1.09, H26 1.08
S12: C11 1.79, C13 1.76, O14 1.44, O15 1.44
C13: S12 1.76, H27 1.09, H28 1.08, H29 1.08
O14: S12 1.44
O15: S12 1.44
C16: C5 1.40, C17 1.38, H30 1.08
C17: C2 1.40, C16 1.38, H31 1.08

Double bonds: C6=C8, C9=O10, S12=O14, S12=O15
Aromatic bonds: C2:C3, C2:C17, C3:C4, C4:C5, C5:C16, C16:C17

C6=C8 Z: O7 and C9 on the same side

SMILES: Cc1ccc(/C(O)=C/C(=O)CS(C)(=O)=O)cc1

---

atom x y z
Si1 -1.82 -0.09 1.56
C2 -1.42 1.24 0.31
N3 -1.52 0.85 -1.12
C4 -0.22 1.22 -0.58
C5 0.77 0.14 -0.53
C6 0.85 -1.07 -1.15
C7 2.06 -1.68 -0.68
C8 2.61 -0.80 0.19
O9 1.84 0.32 0.29
H10 -1.13 -1.34 1.22
H11 -3.27 -0.31 1.57
H12 -1.39 0.37 2.89
H13 -1.76 2.24 0.55
H14 -1.89 1.62 -1.66
H15 0.18 2.20 -0.84
H16 0.13 -1.46 -1.84
H17 2.46 -2.64 -0.94
H18 3.51 -0.81 0.78

Bonds of each atom but hydrogen, with their lengths:
Si1: C2 1.87, H10 1.47, H11 1.47, H12 1.47
C2: Si1 1.87, N3 1.49, C4 1.49, H13 1.08
N3: C2 1.49, C4 1.46, H14 1.01
C4: C2 1.49, N3 1.46, C5 1.47, H15 1.09
C5: C4 1.47, C6 1.36, O9 1.36
C6: C5 1.36, C7 1.43, H16 1.07
C7: C6 1.43, C8 1.35, H17 1.07
C8: C7 1.35, O9 1.36, H18 1.08
O9: C5 1.36, C8 1.36

Aromatic bonds: C5:C6, C5:O9, C6:C7, C7:C8, C8:O9

SMILES: [SiH3][C@@H]1N[C@@H]1c1ccco1

---

atom x y z
C1 2.63 -1.53 2.89
C2 2.60 -1.47 1.56
C3 1.79 -2.37 0.69
C4 0.76 -1.61 -0.13
O5 0.12 -2.54 -0.98
C6 -0.26 -0.93 0.76
C7 -1.10 0.04 0.38
C8 -1.17 0.54 -1.02
O9 -0.95 -0.20 -1.98
N10 -1.52 1.84 -1.19
C11 -1.74 2.35 -2.53
C12 -1.64 2.81 -0.13
H13 2.06 -2.28 3.43
H14 3.24 -0.85 3.48
H15 3.19 -0.71 1.06
H16 2.43 -2.90 -0.01
H17 1.27 -3.12 1.29
H18 1.27 -0.85 -0.73
H19 -0.44 -2.00 -1.56
H20 -0.32 -1.29 1.78
H21 -1.81 0.43 1.10
H22 -1.73 1.51 -3.23
H23 -0.96 3.05 -2.81
H24 -2.70 2.86 -2.58
H25 -2.69 3.05 0.08
H26 -1.17 2.45 0.78
H27 -1.14 3.73 -0.42

Bonds of each atom but hydrogen, with their lengths:
C1: C2 1.33, H13 1.09, H14 1.09
C2: C1 1.33, C3 1.49, H15 1.08
C3: C2 1.49, C4 1.52, H16 1.09, H17 1.09
C4: C3 1.52, O5 1.41, C6 1.51, H18 1.09
O5: C4 1.41, H19 0.97
C6: C4 1.51, C7 1.34, H20 1.08
C7: C6 1.34, C8 1.49, H21 1.08
C8: C7 1.49, O9 1.23, N10 1.36
O9: C8 1.23
N10: C8 1.36, C11 1.45, C12 1.44
C11: N10 1.45, H22 1.09, H23 1.08, H24 1.09
C12: N10 1.44, H25 1.10, H26 1.09, H27 1.09

Double bonds: C1=C2, C6=C7, C8=O9

C4 [C@@H]: H18, O5, C6 clockwise seen from C3
C6=C7 Z: C4 and C8 on the same side

SMILES: C=CC[C@@H](O)/C=C\C(=O)N(C)C

---

atom x y z
C1 -0.21 2.54 2.15
C2 0.10 1.24 2.20
C3 -0.59 0.17 1.41
C4 0.36 -0.55 0.43
C5 -0.29 -1.77 -0.14
C6 -0.49 -1.96 -1.44
C7 -0.08 -0.98 -2.48
F8 0.75 -1.63 -3.41
C9 0.66 0.20 -1.93
C10 0.86 0.38 -0.62
H11 -1.02 2.89 1.51
H12 0.32 3.27 2.73
H13 0.91 0.92 2.84
H14 -1.42 0.59 0.85
H15 -1.00 -0.58 2.10
H16 1.23 -0.88 1.03
H17 -0.62 -2.52 0.57
H18 -0.96 -2.87 -1.80
H19 -0.94 -0.65 -3.06
H20 1.03 0.91 -2.65
H21 1.39 1.27 -0.29

Bonds of each atom but hydrogen, with their lengths:
C1: C2 1.34, H11 1.09, H12 1.07
C2: C1 1.34, C3 1.50, H13 1.08
C3: C2 1.50, C4 1.54, H14 1.09, H15 1.10
C4: C3 1.54, C5 1.50, C10 1.49, H16 1.11
C5: C4 1.50, C6 1.33, H17 1.08
C6: C5 1.33, C7 1.49, H18 1.09
C7: C6 1.49, F8 1.41, C9 1.50, H19 1.09
F8: C7 1.41
C9: C7 1.50, C10 1.34, H20 1.08
C10: C4 1.49, C9 1.34, H21 1.09

Double bonds: C1=C2, C5=C6, C9=C10

C7 [C@H]: H19, F8, C9 anticlockwise seen from C6

SMILES: C=CC[C@H]1C=C[C@H](F)C=C1